Bonds broken and formed, calculated (isolated molecules, 298.15 K, bond dissociation enthalpies in kcal/mol, ±0.5 kcal/mol)

CC1(C)OCCO1 + ClCl -> CC1(Cl)OCCO1 + CCl: ΔH -24.4 kcal/mol
  broken: C-C in CC1(C)OCCO1 86.7, Cl-Cl in ClCl 57.8
  formed: C-Cl in CC1(Cl)OCCO1 85.3, C-Cl in CCl 83.6

COC(=O)C(O)C=O + CCl -> C + COC(=O)C(O)(Cl)C=O: ΔH -5.2 kcal/mol
  broken: H-C in COC(=O)C(O)C=O 75.7, C-Cl in CCl 83.6
  formed: H-C in C 104.7, C-Cl in COC(=O)C(O)(Cl)C=O 59.8